**Length of the C-N bond by substituent, computed (gas phase)**

substituent: molecule, length of the C-N bond (Å)
fluoro: CSCS(=O)(=O)NCF, 1.418
nitro: CSCS(=O)(=O)NC[N+](=O)[O-], 1.419
chloro: CSCS(=O)(=O)NCCl, 1.420
acetoxy: CSCS(=O)(=O)NCOC(C)=O, 1.429
methylsulfonyl: CSCS(=O)(=O)NCS(C)(=O)=O, 1.439
trifluoromethyl: CSCS(=O)(=O)NCC(F)(F)F, 1.439
cyano: CSCS(=O)(=O)NCC#N, 1.452
methoxycarbonyl: COC(=O)CNS(=O)(=O)CSC, 1.452
mercapto: CSCS(=O)(=O)NCS, 1.454
methylthio: CSCNS(=O)(=O)CSC, 1.455
hydroxymethyl: CSCS(=O)(=O)NCCO, 1.458
hydroxy: CSCS(=O)(=O)NCO, 1.459
H: CNS(=O)(=O)CSC, 1.459
ethynyl: C#CCNS(=O)(=O)CSC, 1.461
benzyl: CSCS(=O)(=O)NCCc1ccccc1, 1.462
ethyl: CCCNS(=O)(=O)CSC, 1.463
phenyl: CSCS(=O)(=O)NCc1ccccc1, 1.464
cyclopropyl: CSCS(=O)(=O)NCC1CC1, 1.465
vinyl: C=CCNS(=O)(=O)CSC, 1.466
dimethylamino: CSCS(=O)(=O)NCN(C)C, 1.478